**Vibrations (computed, gas phase, harmonic)**

**CC(=O)N[C@H]1C(=O)NC(=O)[C@@H]1C(C)(C)C, C10H16N2O3**

Harmonic vibrations (cm^-1): 31, 36, 70, 82, 95, 122, 151, 173, 211, 231, 263, 273, 292, 305, 324, 334, 379, 397, 401, 436, 442, 510, 539, 613, 627, 632, 657, 666, 699, 774, 807, 867, 925, 949, 954, 957, 967, 992, 1024, 1045, 1058, 1061, 1099, 1162, 1195, 1206, 1253, 1266, 1286, 1291, 1296, 1333, 1356, 1380, 1400, 1405, 1407, 1410, 1433, 1480, 1487, 1489, 1494, 1497, 1512, 1516, 1528, 1546, 1746, 1800, 1845, 3026, 3028, 3033, 3060, 3070, 3087, 3097, 3100, 3102, 3109, 3116, 3144, 3146, 3153, 3621, 3664
Zero-point energy: 682 kJ/mol
Entropy at 298.15 K (vibrations below 60 cm^-1 counted as 60): 524.0 J/(mol K)
Rotational constants (GHz): 0.859, 0.498, 0.405

**CC(=O)N[C@H]1C(=O)NC(=O)[C@H]1[C@H]1CO1, C8H10N2O4**

Harmonic vibrations (cm^-1): 21, 49, 56, 73, 97, 125, 156, 185, 216, 253, 324, 383, 398, 443, 456, 508, 552, 626, 633, 640, 658, 676, 751, 761, 821, 863, 898, 927, 947, 988, 1022, 1051, 1063, 1095, 1110, 1169, 1186, 1198, 1215, 1228, 1267, 1287, 1322, 1327, 1367, 1374, 1396, 1411, 1433, 1480, 1493, 1537, 1548, 1739, 1804, 1849, 3034, 3061, 3115, 3130, 3144, 3154, 3162, 3234, 3622, 3624
Zero-point energy: 489 kJ/mol
Entropy at 298.15 K (vibrations below 60 cm^-1 counted as 60): 484.8 J/(mol K)
Rotational constants (GHz): 1.032, 0.575, 0.461

**CC(=O)N[C@H]1C(=O)NC(=O)[C@@H]1[C@H]1CO1, C8H10N2O4**

Harmonic vibrations (cm^-1): 36, 39, 79, 86, 98, 124, 152, 158, 212, 307, 320, 350, 430, 438, 455, 523, 548, 611, 628, 630, 655, 656, 718, 770, 810, 870, 906, 919, 960, 1002, 1023, 1036, 1061, 1104, 1138, 1161, 1168, 1181, 1205, 1234, 1270, 1286, 1290, 1341, 1360, 1378, 1405, 1414, 1441, 1480, 1494, 1537, 1541, 1751, 1809, 1853, 3060, 3078, 3088, 3112, 3144, 3155, 3161, 3209, 3624, 3654
Zero-point energy: 489 kJ/mol
Entropy at 298.15 K (vibrations below 60 cm^-1 counted as 60): 482.2 J/(mol K)
Rotational constants (GHz): 0.950, 0.592, 0.465

**CC(=O)N[C@H]1C(=O)NC(=O)[C@H]1S(C)(=O)=O, C7H10N2O5S**

Harmonic vibrations (cm^-1): 40, 51, 64, 81, 92, 116, 154, 162, 184, 204, 246, 258, 283, 343, 352, 410, 431, 455, 503, 512, 558, 592, 612, 632, 657, 666, 695, 732, 805, 814, 882, 928, 973, 985, 991, 1013, 1041, 1063, 1166, 1180, 1202, 1210, 1231, 1276, 1314, 1351, 1359, 1371, 1377, 1381, 1408, 1453, 1459, 1479, 1494, 1541, 1758, 1804, 1858, 3056, 3066, 3067, 3130, 3133, 3169, 3172, 3196, 3622, 3629
Zero-point energy: 487 kJ/mol
Entropy at 298.15 K (vibrations below 60 cm^-1 counted as 60): 517.3 J/(mol K)
Rotational constants (GHz): 0.745, 0.537, 0.392